Isomers, calculated (isolated molecules, 298.15 K, machine-learned potential, ±0.011 eV):

C4H11NOS

isomer           enthalpy above the lowest of these (eV)
CSCOCCN          0.897
N[C@@H](S)CCCO   0.409
CSC[C@@](C)(N)O  0.000

C6H11NO3

isomer                       enthalpy above the lowest of these (eV)
O=C(O)[C@@H]1CNC[C@@H](O)C1  0.000
O=C(O)[C@@H]1CNC[C@H](O)C1   0.042